Computed enthalpies of homolysis (isolated molecules, 298.15 K, some bonds left out, ±2 kJ/mol)

**CCc1ccc2c(Cc3ccccc3)c[nH]c2c1**

| bond | radicals formed | enthalpy of homolysis (kJ/mol) |
| --- | --- | --- |
| C-C | [CH3] + [CH2]c1ccc2c(Cc3ccccc3)c[nH]c2c1 | 320 |
| C-H | CCc1ccc2c([CH]c3ccccc3)c[nH]c2c1 + [H] | 340 |
| C-H | C[CH]c1ccc2c(Cc3ccccc3)c[nH]c2c1 + [H] | 362 |
| N-H | CCc1ccc2c(c1)[N]C=C2Cc1ccccc1 + [H] | 375 |
| C-C | [CH2]c1c[nH]c2cc(CC)ccc12 + [c]1ccccc1 | 379 |
| C-C | CCc1ccc2[c]c[nH]c2c1 + [CH2]c1ccccc1 | 412 |
| C-H | [CH2]Cc1ccc2c(Cc3ccccc3)c[nH]c2c1 + [H] | 425 |
| C-C | [CH2]C + [c]1ccc2c(Cc3ccccc3)c[nH]c2c1 | 427 |
| C-H | CCc1ccc2c(Cc3c[c]ccc3)c[nH]c2c1 + [H] | 470 |
| C-H | CCc1ccc2c(Cc3[c]cccc3)c[nH]c2c1 + [H] | 470 |
| C-H | CCc1c[c]c2c(Cc3ccccc3)c[nH]c2c1 + [H] | 472 |
| C-H | CCc1ccc2c(Cc3cc[c]cc3)c[nH]c2c1 + [H] | 472 |
| C-H | CCc1[c]cc2c(Cc3ccccc3)c[nH]c2c1 + [H] | 472 |
| C-H | CCc1[c]c2[nH]cc(Cc3ccccc3)c2cc1 + [H] | 474 |
| C-H | CCc1ccc2c(Cc3ccccc3)[c][nH]c2c1 + [H] | 499 |

**ON1CCNCC1**

| bond | radicals formed | enthalpy of homolysis (kJ/mol) |
| --- | --- | --- |
| N-O | [OH] + C1CNCC[N]1 | 261 |
| O-H | [O]N1CCNCC1 + [H] | 312 |
| C-H | ON1C[CH]NCC1 + [H] | 388 |
| N-H | ON1CC[N]CC1 + [H] | 397 |
| C-H | ON1[CH]CNCC1 + [H] | 400 |

**C=CCCOC(=N)CCCO**

| bond | radicals formed | enthalpy of homolysis (kJ/mol) |
| --- | --- | --- |
| C-C | [CH2]C=C + [CH2]OC(=N)CCCO | 313 |
| C-O | [CH2]CC=C + N=C([O])CCCO | 335 |
| C-C | [CH2]C(=N)OCCC=C + [CH2]CO | 354 |
| C-H | C=C[CH]COC(=N)CCCO + [H] | 367 |
| C-C | [CH2]CC(=N)OCCC=C + [CH2]O | 368 |
| C-H | C=CCCOC(=N)CC[CH]O + [H] | 388 |
| C-H | C=CCCOC(=N)[CH]CCO + [H] | 389 |
| C-O | [CH2]CCC(=N)OCCC=C + [OH] | 397 |
| C-C | C=CCCO[C]=N + [CH2]CCO | 399 |
| N-H | C=CCCOC(=[N])CCCO + [H] | 406 |
| C-H | C=CC[CH]OC(=N)CCCO + [H] | 410 |
| C-O | C=CCC[O] + N=[C]CCCO | 410 |
| C-H | C=CCCOC(=N)C[CH]CO + [H] | 419 |
| C-C | [CH]=C + [CH2]COC(=N)CCCO | 425 |
| O-H | C=CCCOC(=N)CCC[O] + [H] | 440 |
| C-H | C=[C]CCOC(=N)CCCO + [H] | 452 |
| C-H | [CH]=CCCOC(=N)CCCO + [H] | 467 |

**Fc1cc(S)on1**

| bond | radicals formed | enthalpy of homolysis (kJ/mol) |
| --- | --- | --- |
| S-H | Fc1cc([S])on1 + [H] | 332 |
| C-S | Fc1c[c]on1 + [SH] | 391 |

**CP(C)c1nc2cc([N+](=O)[O-])cnc2o1**

| bond | radicals formed | enthalpy of homolysis (kJ/mol) |
| --- | --- | --- |
| C-P | [CH3] + C[P]c1nc2cc([N+](=O)[O-])cnc2o1 | 301 |
| C-P | C[P]C + O=[N+]([O-])c1cnc2o[c]nc2c1 | 397 |
| C-H | [CH2]P(C)c1nc2cc([N+](=O)[O-])cnc2o1 + [H] | 415 |
| C-H | CP(C)c1nc2cc([N+](=O)[O-])[c]nc2o1 + [H] | 466 |
| C-H | CP(C)c1nc2[c]c([N+](=O)[O-])cnc2o1 + [H] | 490 |

**CC(C#N)c1ccc(C(F)(F)F)cc1**

| bond | radicals formed | enthalpy of homolysis (kJ/mol) |
| --- | --- | --- |
| C-C | [CH3] + N#C[CH]c1ccc(C(F)(F)F)cc1 | 302 |
| C-H | C[C](C#N)c1ccc(C(F)(F)F)cc1 + [H] | 339 |
| C-C | C[CH]C#N + FC(F)(F)c1cc[c]cc1 | 390 |
| C-H | [CH2]C(C#N)c1ccc(C(F)(F)F)cc1 + [H] | 434 |
| C-C | C[CH]c1ccc(C(F)(F)F)cc1 + [C]#N | 443 |
| C-C | CC(C#N)c1cc[c]cc1 + F[C](F)F | 462 |
| C-H | CC(C#N)c1[c]cc(C(F)(F)F)cc1 + [H] | 474 |
| C-H | CC(C#N)c1c[c]c(C(F)(F)F)cc1 + [H] | 478 |
| C-F | CC(C#N)c1ccc([C](F)F)cc1 + [F] | 498 |

**Fc1c[nH]c2cc(S)ccc12**

| bond | radicals formed | enthalpy of homolysis (kJ/mol) |
| --- | --- | --- |
| S-H | Fc1c[nH]c2cc([S])ccc12 + [H] | 327 |
| N-H | FC1=C[N]c2cc(S)ccc21 + [H] | 363 |
| C-S | Fc1c[nH]c2c[c]ccc12 + [SH] | 367 |
| C-H | Fc1c[nH]c2cc(S)[c]cc12 + [H] | 475 |
| C-H | Fc1c[nH]c2cc(S)c[c]c12 + [H] | 477 |
| C-H | Fc1c[nH]c2[c]c(S)ccc12 + [H] | 477 |
| C-H | Fc1[c][nH]c2cc(S)ccc12 + [H] | 506 |
| C-F | [F] + Sc1ccc2[c]c[nH]c2c1 | 533 |

**CCCOC(=O)OCCC**

| bond | radicals formed | enthalpy of homolysis (kJ/mol) |
| --- | --- | --- |
| C-C | [CH2]C + [CH2]OC(=O)OCCC | 375 |
| C-O | [CH2]CC + CCCOC([O])=O | 376 |
| C-C | [CH3] + [CH2]COC(=O)OCCC | 380 |
| C-H | CC[CH]OC(=O)OCCC + [H] | 412 |
| C-H | C[CH]COC(=O)OCCC + [H] | 416 |
| C-H | [CH2]CCOC(=O)OCCC + [H] | 425 |
| C-O | CCC[O] + CCCO[C]=O | 427 |